# Vibrations (calculated, isolated molecules, harmonic)

## N#C[C@]1(C(=O)NC2CCCCCC2)CC[C@H]2COCS[C@@H]2C1, C17H26N2O2S

Harmonic vibrations (cm^-1): 11, 33, 36, 69, 72, 95, 113, 136, 139, 153, 181, 190, 206, 221, 260, 290, 300, 316, 330, 334, 343, 368, 384, 387, 402, 422, 455, 466, 490, 507, 510, 524, 560, 572, 598, 648, 730, 742, 760, 774, 783, 808, 850, 865, 879, 887, 904, 908, 929, 944, 962, 969, 974, 1003, 1016, 1036, 1040, 1050, 1056, 1086, 1098, 1101, 1117, 1138, 1145, 1148, 1158, 1164, 1177, 1202, 1212, 1229, 1234, 1236, 1256, 1264, 1280, 1289, 1301, 1311, 1317, 1320, 1336, 1337, 1345, 1352, 1361, 1365, 1376, 1387, 1392, 1395, 1399, 1401, 1406, 1410, 1414, 1423, 1478, 1484, 1484, 1489, 1490, 1494, 1497, 1500, 1504, 1508, 1514, 1557, 1721, 2278, 2976, 3006, 3010, 3019, 3020, 3022, 3027, 3030, 3034, 3036, 3037, 3041, 3046, 3063, 3066, 3074, 3076, 3081, 3083, 3083, 3094, 3095, 3096, 3101, 3138, 3612
Zero-point energy: 262.8 kcal/mol
Entropy at 298.15 K (vibrations below 60 cm^-1 counted as 60): 623.0 J/(mol K)
Rotational constants (GHz): 0.504, 0.124, 0.113

## N#C[C@]1(C(=O)NC2CCCCCC2)CC[C@@H]2COCS[C@H]2C1, C17H26N2O2S

Harmonic vibrations (cm^-1): 11, 31, 41, 53, 77, 85, 117, 128, 145, 154, 178, 183, 210, 243, 260, 274, 294, 304, 331, 346, 349, 365, 388, 398, 410, 440, 460, 477, 492, 506, 518, 533, 579, 598, 653, 679, 730, 741, 756, 769, 776, 809, 837, 851, 869, 874, 900, 918, 939, 946, 965, 969, 975, 981, 1014, 1018, 1024, 1039, 1047, 1078, 1082, 1098, 1102, 1135, 1144, 1152, 1158, 1169, 1183, 1196, 1212, 1229, 1233, 1237, 1251, 1261, 1278, 1281, 1298, 1306, 1314, 1322, 1334, 1336, 1347, 1356, 1365, 1365, 1376, 1382, 1389, 1390, 1397, 1402, 1403, 1405, 1414, 1415, 1478, 1485, 1489, 1491, 1494, 1494, 1495, 1502, 1506, 1510, 1515, 1562, 1736, 2276, 2972, 3004, 3006, 3015, 3020, 3025, 3030, 3030, 3035, 3036, 3039, 3047, 3053, 3061, 3068, 3070, 3076, 3077, 3078, 3084, 3093, 3104, 3104, 3110, 3137, 3613
Zero-point energy: 262.9 kcal/mol
Entropy at 298.15 K (vibrations below 60 cm^-1 counted as 60): 622.2 J/(mol K)
Rotational constants (GHz): 0.589, 0.121, 0.114

## CSc1nnc(/C=N/O)s1, C4H5N3OS2

Harmonic vibrations (cm^-1): 53, 84, 97, 146, 171, 185, 218, 298, 362, 406, 418, 431, 526, 576, 622, 667, 714, 733, 821, 946, 985, 997, 1011, 1079, 1111, 1255, 1284, 1358, 1408, 1418, 1464, 1482, 1521, 1672, 3066, 3163, 3167, 3173, 3836
Zero-point energy: 61.4 kcal/mol
Entropy at 298.15 K (vibrations below 60 cm^-1 counted as 60): 425.2 J/(mol K)
Rotational constants (GHz): 3.792, 0.454, 0.407

## CSc1nnc(/C=N\O)s1, C4H5N3OS2

Harmonic vibrations (cm^-1): 52, 90, 108, 128, 173, 191, 275, 297, 338, 403, 424, 514, 590, 606, 643, 671, 733, 746, 836, 907, 941, 985, 998, 1086, 1125, 1274, 1310, 1356, 1362, 1395, 1462, 1464, 1482, 1686, 3066, 3167, 3173, 3213, 3840
Zero-point energy: 61.6 kcal/mol
Entropy at 298.15 K (vibrations below 60 cm^-1 counted as 60): 420.8 J/(mol K)
Rotational constants (GHz): 3.058, 0.547, 0.465